Distorted molecules: calculated positions (bohr) and forces (hartree/bohr, ±0.00018); atoms in the order of the SMILES, hydrogens last

# COCC(=O)CCC(=O)c1ccc(N)cc1

Energy above the relaxed shape: 0.0832 hartree

atom  x (bohr)  y (bohr)  z (bohr)  Fx (hartree/bohr)  Fy (hartree/bohr)  Fz (hartree/bohr)
C1    -5.703    1.002     -6.162    -0.0320            0.0540             -0.0333
O2    -7.016    -1.255    -5.608    0.0241             0.0173             -0.0004
C3    -5.324    -2.830    -4.417    -0.0615            -0.0233            0.0744
C4    -4.848    -2.258    -1.514    -0.0202            0.0719             -0.0295
O5    -5.674    -0.239    -0.616    0.0165             -0.0485            -0.0080
C6    -3.254    -4.057    -0.115    0.0299             -0.0259            0.0004
C7    -1.391    -2.756    1.669     0.0095             0.0276             -0.0352
C8    0.580     -1.227    0.011     -0.0338            -0.0166            0.2145
O9    0.327     -1.253    -2.067    -0.0130            -0.0024            -0.2366
C10   2.294     0.344     1.354     0.0831             0.0324             0.0356
C11   2.558     0.475     3.972     -0.0174            -0.0066            0.0135
C12   4.452     1.895     5.186     -0.0119            -0.0228            0.0075
C13   6.215     3.124     3.747     0.0201             0.0440             0.0079
N14   8.092     4.592     4.922     -0.0236            -0.0281            0.0477
C15   6.023     3.118     1.068     0.0612             0.0331             0.0638
C16   4.352     1.638     0.089     -0.0891            -0.0452            -0.0030
H17   -5.171    2.174     -4.484    -0.0041            -0.0173            -0.0105
H18   -4.019    0.732     -7.410    -0.0119            -0.0041            0.0107
H19   -7.172    2.226     -7.318    0.0321             -0.0228            0.0222
H20   -6.324    -4.622    -4.272    0.0062             -0.0104            -0.0071
H21   -3.576    -3.034    -5.199    0.0494             -0.0041            -0.0312
H22   -2.214    -5.427    -1.481    -0.0209            0.0225             0.0244
H23   -4.516    -5.071    1.121     -0.0067            -0.0136            0.0001
H24   -2.332    -1.350    2.807     -0.0064            0.0010             0.0057
H25   -0.344    -3.979    2.823     0.0079             -0.0232            0.0188
H26   1.201     -0.507    5.194     0.0057             0.0042             -0.0052
H27   4.599     1.847     7.267     -0.0020            0.0030             -0.0149
H28   8.882     5.966     4.000     0.0122             0.0230             -0.0223
H29   7.813     5.062     6.832     0.0022             -0.0110            -0.0347
H30   7.394     4.177     -0.014    -0.0011            -0.0016            -0.0026
H31   4.263     1.623     -1.800    -0.0044            -0.0065            -0.0730

# NC(=O)c1c[nH]c(=O)nc1N

Energy above the relaxed shape: 0.0104 hartree

atom  x (bohr)  y (bohr)  z (bohr)  Fx (hartree/bohr)  Fy (hartree/bohr)  Fz (hartree/bohr)
N1    -4.995    0.956     0.212     -0.0264            0.0293             -0.0228
C2    -3.214    -0.699    0.869     0.0281             -0.0001            -0.0066
O3    -3.685    -2.639    1.976     -0.0082            -0.0213            0.0132
C4    -0.620    0.004     0.201     0.0418             -0.0082            -0.0011
C5    0.121     2.418     -0.263    -0.0054            0.0010             0.0005
N6    2.531     3.057     -0.844    -0.0158            0.0006             0.0005
C7    4.450     1.301     -1.077    0.0064             -0.0398            0.0145
O8    6.559     1.960     -1.622    0.0056             0.0079             -0.0067
N9    3.856     -1.228    -0.481    0.0053             0.0289             -0.0058
C10   1.561     -1.831    0.182     -0.0168            0.0103             -0.0081
N11   1.121     -4.253    0.727     -0.0706            0.0308             0.0070
H12   -6.765    0.329     0.464     -0.0037            -0.0002            0.0022
H13   -4.772    2.089     -1.344    0.0014             -0.0107            0.0152
H14   -1.199    3.959     -0.112    -0.0008            0.0037             -0.0012
H15   3.020     4.854     -1.201    -0.0005            0.0026             0.0005
H16   -0.616    -4.669    1.465     0.0111             0.0012             -0.0040
H17   2.480     -5.410    0.862     0.0484             -0.0360            0.0026

# C#C[C@@H](C=C)OC(=O)CCOC

Energy above the relaxed shape: 0.0817 hartree

atom  x (bohr)  y (bohr)  z (bohr)  Fx (hartree/bohr)  Fy (hartree/bohr)  Fz (hartree/bohr)
C1    -4.579    -0.334    -6.387    0.0002             -0.0059            -0.0049
C2    -3.494    0.577     -4.613    0.0065             0.0232             0.0279
C3    -2.388    2.036     -2.324    -0.0867            0.0082             -0.0719
C4    -4.273    1.949     -0.286    0.0316             -0.0352            0.1012
C5    -3.613    1.033     2.198     -0.0471            0.0466             -0.1045
O6    -0.261    0.885     -1.802    0.0785             -0.0500            0.0175
C7    1.715     2.239     -1.113    -0.0027            0.1005             0.0271
O8    1.505     4.624     -0.823    0.0161             -0.0835            -0.0131
C9    4.105     0.759     -0.543    -0.0163            0.0378             -0.0202
C10   3.640     -1.609    0.731     0.0038             -0.0558            0.0223
O11   2.572     -1.115    3.308     0.0314             0.0257             -0.0788
C12   2.121     -3.357    4.358     -0.1593            0.0001             0.0464
H13   -5.395    -1.281    -7.947    -0.0023            -0.0006            -0.0026
H14   -2.191    3.954     -3.061    0.0070             0.0022             0.0074
H15   -6.113    2.558     -0.781    -0.0150            0.0059             0.0012
H16   -4.875    1.100     3.709     -0.0252            0.0006             0.0163
H17   -1.834    0.429     2.645     0.0461             -0.0138            0.0039
H18   5.031     0.445     -2.347    0.0039             -0.0019            -0.0021
H19   5.234     2.018     0.588     0.0062             0.0035             0.0023
H20   5.489     -2.613    1.015     -0.0132            0.0089             0.0014
H21   2.543     -3.038    -0.550    0.0039             0.0279             0.0319
H22   1.020     -2.844    6.303     0.0287             -0.0171            -0.0402
H23   3.552     -4.506    4.775     0.0663             -0.0442            0.0111
H24   0.498     -4.473    3.227     0.0373             0.0169             0.0203

# C/C(=C/C1CCC1)C1CC1

Energy above the relaxed shape: 0.0139 hartree

atom  x (bohr)  y (bohr)  z (bohr)  Fx (hartree/bohr)  Fy (hartree/bohr)  Fz (hartree/bohr)
C1    5.167     1.762     0.860     -0.0124            0.0275             -0.0284
C2    2.458     1.270     0.300     -0.0207            0.0394             -0.0043
C3    1.176     -0.603    1.344     0.0045             -0.0362            0.0052
C4    -1.527    -1.306    1.121     -0.0071            0.0093             0.0088
C5    -2.332    -3.853    -0.157    -0.0079            0.0266             -0.0133
C6    -4.434    -4.009    1.816     -0.0218            -0.0318            0.0126
C7    -2.892    -2.298    3.602     -0.0067            0.0175             -0.0280
C8    1.103     3.318     -1.223    0.0155             -0.0173            -0.0073
C9    -0.605    2.598     -3.378    -0.0069            0.0261             -0.0060
C10   2.000     3.697     -3.928    -0.0264            0.0279             0.0077
H11   5.469     3.610     1.731     -0.0027            -0.0022            0.0018
H12   5.902     0.341     1.962     0.0187             -0.0310            0.0292
H13   6.208     1.797     -0.897    0.0057             0.0013             -0.0063
H14   2.274     -2.034    2.375     -0.0011            0.0060             0.0003
H15   -2.610    0.311     0.371     0.0013             -0.0104            0.0013
H16   -0.887    -5.233    0.098     0.0102             -0.0125            0.0041
H17   -2.841    -3.776    -2.183    0.0015             -0.0005            0.0105
H18   -6.245    -3.173    1.121     0.0168             -0.0024            0.0077
H19   -4.890    -5.937    2.604     0.0030             0.0185             -0.0107
H20   -1.585    -3.363    4.760     0.0003             -0.0013            0.0041
H21   -3.946    -0.860    4.643     0.0052             -0.0049            0.0037
H22   0.668     5.057     -0.240    -0.0007            -0.0011            0.0026
H23   -2.245    3.827     -3.804    0.0124             -0.0099            0.0058
H24   -0.920    0.638     -3.794    0.0022             -0.0043            0.0008
H25   3.305     2.400     -4.651    0.0198             -0.0142            -0.0076
H26   2.152     5.667     -4.645    -0.0028            -0.0202            0.0056

# O=CCC(=O)C(=O)Cc1ccc(Cl)cc1

Energy above the relaxed shape: 0.0266 hartree

atom  x (bohr)  y (bohr)  z (bohr)  Fx (hartree/bohr)  Fy (hartree/bohr)  Fz (hartree/bohr)
O1    -3.698    0.242     -1.935    -0.0087            0.0207             -0.0208
C2    -4.035    2.038     -3.369    0.0340             -0.0221            0.0370
C3    -1.832    3.717     -4.148    -0.0234            0.0063             -0.0363
C4    0.550     3.062     -2.842    0.0161             -0.0261            -0.0114
O5    2.373     2.099     -3.887    -0.0153            0.0129             0.0110
C6    0.499     3.556     -0.016    0.1043             -0.0758            -0.0207
O7    -0.855    5.012     0.822     -0.0873            0.0844             0.0447
C8    2.505     2.192     1.616     0.0226             -0.0299            -0.0623
C9    1.712     -0.584    1.839     0.0006             0.0018             0.0086
C10   2.675     -2.464    0.264     -0.0239            -0.0068            0.0314
C11   1.814     -4.998    0.603     0.0266             0.0269             -0.0304
C12   0.019     -5.472    2.318     -0.0355            -0.0115            0.0420
Cl13  -1.085    -8.595    2.813     0.0050             0.0128             -0.0045
C14   -1.003    -3.564    3.946     -0.0001            -0.0456            -0.0139
C15   -0.138    -1.214    3.713     0.0314             0.0386             -0.0286
H16   -5.893    2.531     -4.013    -0.0137            0.0036             -0.0088
H17   -2.383    5.692     -3.792    0.0023             -0.0053            -0.0007
H18   -1.628    3.470     -6.249    0.0018             0.0043             0.0186
H19   4.422     2.212     0.570     -0.0312            0.0029             0.0145
H20   2.729     3.150     3.331     -0.0025            0.0113             0.0271
H21   4.078     -2.065    -1.102    0.0105             0.0046             -0.0122
H22   2.601     -6.408    -0.635    -0.0020            -0.0061            0.0025
H23   -2.433    -3.999    5.303     -0.0048            -0.0067            0.0046
H24   -0.806    0.319     4.840     -0.0065            0.0049             0.0088

# C=C(CO/C=C\c1ccncc1)P(C)C

Energy above the relaxed shape: 0.1349 hartree

atom  x (bohr)  y (bohr)  z (bohr)  Fx (hartree/bohr)  Fy (hartree/bohr)  Fz (hartree/bohr)
C1    -0.859    -7.257    -0.803    0.0007             0.0002             -0.0006
C2    0.211     -5.275    0.349     -0.0006            -0.0001            0.0000
C3    2.386     -3.941    -0.897    0.0007             -0.0023            -0.0002
O4    1.903     -1.310    -1.313    -0.0055            0.0055             -0.0055
C5    0.193     -0.839    -3.153    -0.0039            -0.0370            -0.0151
C6    -0.784    1.453     -3.613    0.0041             -0.1154            -0.0375
C7    0.102     3.177     -2.077    -0.1379            0.2162             -0.0626
C8    1.456     4.133     -0.344    0.0920             -0.0452            0.0761
C9    1.690     6.481     0.806     -0.0202            0.0416             -0.0044
N10   0.320     8.513     0.201     0.0318             -0.0148            0.0269
C11   -1.372    8.206     -1.646    -0.0180            -0.0321            -0.0308
C12   -1.756    5.945     -2.913    0.0344             -0.0259            0.0258
P13   -1.011    -4.350    3.459     -0.0001            0.0003             0.0002
C14   1.772     -2.797    4.838     0.0005             0.0004             -0.0002
C15   -2.866    -1.520    2.650     0.0003             -0.0004            -0.0001
H16   -0.252    -7.869    -2.663    -0.0001            0.0002             0.0004
H17   -2.357    -8.322    0.093     0.0000             -0.0001            0.0002
H18   4.057     -3.978    0.299     0.0002             0.0003             0.0001
H19   2.850     -4.847    -2.696    -0.0002            0.0006             0.0004
H20   -0.366    -2.456    -4.279    0.0008             -0.0042            0.0014
H21   -2.107    1.535     -5.170    0.0013             0.0125             0.0054
H22   2.648     2.590     0.243     0.0217             0.0058             0.0241
H23   3.064     6.746     2.299     -0.0006            -0.0026            -0.0016
H24   -2.477    9.856     -2.137    -0.0009            0.0007             -0.0007
H25   -3.164    5.831     -4.390    0.0001             -0.0043            -0.0018
H26   1.222     -2.006    6.658     0.0000             -0.0001            -0.0001
H27   3.261     -4.179    5.179     -0.0003            0.0001             0.0000
H28   2.497     -1.273    3.654     -0.0001            -0.0003            0.0003
H29   -3.638    -0.753    4.399     0.0001             0.0002             -0.0002
H30   -4.441    -2.063    1.443     -0.0001            0.0000             0.0000
H31   -1.751    -0.069    1.709     -0.0002            0.0001             0.0004